A distorted molecule: calculated positions (Å) and forces (meV/Å, ±9); atoms in the order of the SMILES, hydrogens last

C#Cc1ccc(P(C)(C)=O)cc1

Energy above the relaxed shape: 2439 meV

{"atoms": ["C", "C", "C", "C", "C", "C", "P", "C", "C", "O", "C", "C", "H", "H", "H", "H", "H", "H", "H", "H", "H", "H", "H"],
 "positions": [[4.157, 3.103, 0.632], [3.047, 2.3, 0.597], [2.009, 1.42, 0.529], [1.486, 1.201, -0.749], [0.281, 0.391, -0.917], [-0.259, -0.218, 0.22], [-1.659, -1.285, 0.203], [-2.941, -0.34, -0.58], [-1.25, -2.568, -0.964], [-2.082, -1.834, 1.547], [0.302, -0.081, 1.493], [1.423, 0.843, 1.663], [4.865, 3.676, 0.798], [1.818, 1.659, -1.634], [-0.11, 0.237, -1.905], [-3.179, 0.541, -0.044], [-3.826, -0.999, -0.673], [-2.653, 0.027, -1.646], [-0.908, -2.213, -1.978], [-0.453, -3.188, -0.499], [-2.113, -3.268, -1.068], [-0.106, -0.415, 2.403], [1.901, 1.054, 2.52]],
 "forces": [[-14475.0, -11037.0, -1604.0], [10468.0, 7494.0, 962.0], [-2007.0, -1099.0, -982.0], [-3658.0, -2204.0, 23.0], [2686.0, 1179.0, 1339.0], [432.0, -202.0, 715.0], [-1427.0, -1195.0, 1381.0], [-254.0, -226.0, -2807.0], [324.0, -1262.0, -807.0], [768.0, 804.0, -1604.0], [2874.0, 3465.0, -296.0], [-2489.0, -2239.0, -3864.0], [6282.0, 5142.0, 1344.0], [910.0, 652.0, -650.0], [-211.0, 7.0, -167.0], [-308.0, 738.0, 819.0], [377.0, 471.0, 66.0], [-337.0, -806.0, 1689.0], [-396.0, -295.0, 1104.0], [-291.0, 487.0, -349.0], [480.0, 696.0, -56.0], [-798.0, -972.0, 496.0], [1050.0, 400.0, 3252.0]]}